**Geometry of Cc1nccnc1Nc1ccc2cnccc2c1, C14H12N4, calculated (isolated molecules, Å, at the energy minimum)**

30
Cc1nccnc1Nc1ccc2cnccc2c1 C14H12N4
C -0.4668 3.2193 1.1801
C -0.1703 -1.4891 1.5173
H -0.0013 -3.5654 1.9451
H 0.2273 3.4111 -2.5032
H -0.5042 0.8728 2.0059
H -1.6648 2.5761 2.8477
H 0.1714 -0.0176 -1.5365
H 0.0702 2.6283 3.1781
C 0.0371 -2.7959 1.1855
H 0.6486 -1.8169 -3.2622
C -0.1574 4.4887 -0.6880
H -0.8489 4.1328 3.0480
H -0.1107 5.4745 -1.1266
N -0.3384 0.8286 1.0170
H 1.0094 -4.2087 -3.7465
H -0.3759 -1.2180 2.5458
C -0.2691 2.0514 0.3880
N -0.4070 4.4175 0.6321
N -0.0268 2.1220 -0.9109
C -0.7440 3.1289 2.6493
C 0.5308 -4.4902 -0.5612
C 0.3465 -2.1397 -1.1388
N 0.7761 -4.8609 -1.7973
C 0.3050 -3.1538 -0.1576
C 0.1329 -0.7859 -0.7839
H 0.5037 -5.2753 0.1877
C 0.0279 3.3531 -1.4419
C -0.1182 -0.4614 0.5311
C 0.6081 -2.5490 -2.4675
C 0.8091 -3.8773 -2.7367

Rotational constants (GHz): 1.174, 0.209, 0.177